Computed bond dissociation enthalpies (isolated molecules, 298.15 K, ±0.5 kcal/mol)

N#Cc1nc(F)cs1:

bond: radicals formed; bond dissociation enthalpy (kcal/mol)
- C-C: [C]#N + Fc1cs[c]n1; 127.9
- C-F: N#Cc1n[c]cs1 + [F]; 126.8
- C-H: N#Cc1nc(F)[c]s1 + [H]; 121.1

N#Cc1nc(N)cs1:

- C-C: [C]#N + Nc1cs[c]n1; 129.0
- C-H: N#Cc1nc(N)[c]s1 + [H]; 119.5
- C-N: N#Cc1n[c]cs1 + [NH2]; 108.6
- N-H: N#Cc1nc([NH])cs1 + [H]; 91.7

N#Cc1nccs1:

- C-C: [C]#N + [c]1nccs1; 127.8
- C-H: N#Cc1nc[c]s1 + [H]; 119.0
- C-H: N#Cc1n[c]cs1 + [H]; 115.3